## Conformers (computed, isolated molecules, atoms numbered as in the SMILES, hydrogens last, ±0.1 kcal/mol)

### O=C(COC(F)(F)F)SCc1ccco1

conformer: shape, energy above the lowest (kcal/mol)
1: O1-C2-C3-O4 172°; C2-C3-O4-C5 -103°; C3-O4-C5-F6 174°; O1-C2-S9-C10 2°; C2-S9-C10-C11 82°, 0.00
2: O1-C2-C3-O4 -176°; C2-C3-O4-C5 106°; C3-O4-C5-F6 -55°; O1-C2-S9-C10 2°; C2-S9-C10-C11 82°, 0.05
3: O1-C2-C3-O4 12°; C2-C3-O4-C5 92°; C3-O4-C5-F6 -53°; O1-C2-S9-C10 4°; C2-S9-C10-C11 175°, 2.66

### O=C(COc1ccccc1)SCB(O)O

1: O1-C2-C3-O4 -154°; C2-C3-O4-C5 69°; C3-O4-C5-C6 3°; O1-C2-S11-C12 3°; C2-S11-C12-B13 59°, 0.00
2: O1-C2-C3-O4 -164°; C2-C3-O4-C5 79°; C3-O4-C5-C6 -3°; O1-C2-S11-C12 -1°; C2-S11-C12-B13 -122°, 4.69
3: O1-C2-C3-O4 178°; C2-C3-O4-C5 108°; C3-O4-C5-C6 44°; O1-C2-S11-C12 2°; C2-S11-C12-B13 59°, 5.50
4: O1-C2-C3-O4 -148°; C2-C3-O4-C5 67°; C3-O4-C5-C6 0°; O1-C2-S11-C12 -177°; C2-S11-C12-B13 66°, 6.49

### O=C(COc1ccccc1)SCc1ccco1

1: O1-C2-C3-O4 -159°; C2-C3-O4-C5 75°; C3-O4-C5-C6 -6°; O1-C2-S11-C12 7°; C2-S11-C12-C13 79°, 0.00
2: O1-C2-C3-O4 -160°; C2-C3-O4-C5 77°; C3-O4-C5-C6 -3°; O1-C2-S11-C12 -2°; C2-S11-C12-C13 -83°, 0.42
3: O1-C2-C3-O4 19°; C2-C3-O4-C5 68°; C3-O4-C5-C6 -180°; O1-C2-S11-C12 -7°; C2-S11-C12-C13 -80°, 1.37

### O=C(CS)SCCO

1: O1-C2-C3-S4 79°; C2-C3-S4-H11 -60°; O1-C2-S5-C6 -5°; C2-S5-C6-C7 -79°; S5-C6-C7-O8 -62°, 0.00
2: O1-C2-C3-S4 71°; C2-C3-S4-H11 -58°; O1-C2-S5-C6 -1°; C2-S5-C6-C7 82°; S5-C6-C7-O8 62°, 0.37
3: O1-C2-C3-S4 95°; C2-C3-S4-H11 73°; O1-C2-S5-C6 -5°; C2-S5-C6-C7 -79°; S5-C6-C7-O8 -62°, 0.74
4: O1-C2-C3-S4 74°; C2-C3-S4-H11 -59°; O1-C2-S5-C6 -3°; C2-S5-C6-C7 -80°; S5-C6-C7-O8 179°, 0.81

### O=C(CS)SCc1cccs1

1: O1-C2-C3-S4 50°; C2-C3-S4-H14 -51°; O1-C2-S5-C6 0°; C2-S5-C6-C7 -88°; S5-C6-C7-C8 88°, 0.00
2: O1-C2-C3-S4 88°; C2-C3-S4-H14 63°; O1-C2-S5-C6 -8°; C2-S5-C6-C7 -81°; S5-C6-C7-C8 94°, 0.05
3: O1-C2-C3-S4 86°; C2-C3-S4-H14 63°; O1-C2-S5-C6 -7°; C2-S5-C6-C7 -83°; S5-C6-C7-C8 88°, 0.06
4: O1-C2-C3-S4 66°; C2-C3-S4-H14 -56°; O1-C2-S5-C6 -1°; C2-S5-C6-C7 160°; S5-C6-C7-C8 105°, 0.88
5: O1-C2-C3-S4 88°; C2-C3-S4-H14 67°; O1-C2-S5-C6 -4°; C2-S5-C6-C7 -179°; S5-C6-C7-C8 96°, 1.45

### O=C(CS)SCc1ccncc1

1: O1-C2-C3-S4 46°; C2-C3-S4-H15 -50°; O1-C2-S5-C6 4°; C2-S5-C6-C7 82°; S5-C6-C7-C8 -103°, 0.00
2: O1-C2-C3-S4 87°; C2-C3-S4-H15 64°; O1-C2-S5-C6 -7°; C2-S5-C6-C7 -87°; S5-C6-C7-C8 93°, 0.19
3: O1-C2-C3-S4 -70°; C2-C3-S4-H15 58°; O1-C2-S5-C6 2°; C2-S5-C6-C7 -168°; S5-C6-C7-C8 -90°, 0.96
4: O1-C2-C3-S4 -54°; C2-C3-S4-H15 51°; O1-C2-S5-C6 0°; C2-S5-C6-C7 179°; S5-C6-C7-C8 96°, 1.00
5: O1-C2-C3-S4 92°; C2-C3-S4-H15 68°; O1-C2-S5-C6 -3°; C2-S5-C6-C7 -177°; S5-C6-C7-C8 88°, 1.50